Calculated proton affinities (gas phase, 298.15 K, machine-learned potential, ±0.02 eV)

**Cc1ccc(C(N)=O)nc1**

ion formed: atom | proton affinity (eV)
Cc1ccc(C(N)=O)[nH+]c1: N | 9.666
Cc1ccc(C(N)=[OH+])nc1: O | 9.405

**c1cc(C2CO2)ncn1**

c1cc(C2CO2)[nH+]cn1: N | 9.384
c1cc(C2CO2)nc[nH+]1: N | 9.332

**C=CC(OCC=CCC(C)=O)[Si](C)(C)C**

C=CC([OH+]CC=CCC(C)=O)[Si](C)(C)C: O | 9.604

**COc1cccnc1S**

COc1ccc[nH+]c1S: N | 9.764
COc1cccnc1[SH2+]: S | 8.345
C[OH+]c1cccnc1S: O | 8.045

**c1nnc2cc3ccc(Sc4ccc5c(c4)CC5)cc3cc2n1**

c1nc2cc3cc(Sc4ccc5c(c4)CC5)ccc3cc2n[nH+]1: N | 9.942
c1n[nH+]c2cc3ccc(Sc4ccc5c(c4)CC5)cc3cc2n1: N | 9.674
c1nnc2cc3ccc(Sc4ccc5c(c4)CC5)cc3cc2[nH+]1: N | 9.561
c1nnc2cc3ccc([SH+]c4ccc5c(c4)CC5)cc3cc2n1: S | 8.697

**CSC1CC(C(F)(F)Cl)C1NN**

CSC1CC(C(F)(F)Cl)C1[NH2+]N: N | 9.471
CSC1CC(C(F)(F)Cl)C1N[NH3+]: N | 9.350
C[SH+]C1CC(C(F)(F)Cl)C1NN: S | 8.948

**CC(=O)NCNC(=O)c1cccc(OC(C)=O)c1**

CC(=O)NCNC(=[OH+])c1cccc(OC(C)=O)c1: O | 9.928
CC(=O)Oc1cccc(C(=O)NCNC(C)=[OH+])c1: O | 9.908

**NC(Br)C(=O)OCC1CC1**

[NH3+]C(Br)C(=O)OCC1CC1: N | 8.982
NC(Br)C(=[OH+])OCC1CC1: O | 8.723

**C[Si](C)(C)CC(C#N)S(C)(=O)=O**

C[Si](C)(C)CC(C#N)S(C)(=O)=[OH+]: O | 8.205
C[Si](C)(C)CC(C#[NH+])S(C)(=O)=O: N | 8.149

**C=CC=C(C(=O)C(C)(C)C)[Si](C)(C)C**

C=CC=C(C(=[OH+])C(C)(C)C)[Si](C)(C)C: O | 9.177